# Cube of single atoms of F and Li, Li9F9, computed

Start (Å):
Li 1.71 -0.04 -0.00
F 3.25 0.06 -0.02
Li 3.38 1.51 0.02
F 3.45 2.98 -0.03
Li 2.10 3.38 -0.01
F 0.44 3.47 0.05
Li -0.06 2.39 0.04
F 0.03 0.04 2.43
Li 2.43 -0.04 3.49
F 3.41 0.61 3.43
Li 3.34 2.22 3.48
F 3.06 3.41 3.41
Li 1.38 3.41 3.45
F -0.12 3.27 3.41
Li -0.05 1.56 3.45
F 3.43 0.11 1.71
Li 3.56 3.31 1.70
F 0.02 3.39 1.71

Relaxed: Li9F9
Energy released: 742 kcal/mol, ±2%